Bond strengths, computed (gas phase, 298.15 K, machine-learned potential, ±2 kJ/mol)

**O=[N+]([O-])c1ccc2ccccc2c1**

bond,radicals formed,bond dissociation enthalpy (kJ/mol)
C-N,O=[N+][O-] + [c]1ccc2ccccc2c1,309
C-H,O=[N+]([O-])c1ccc2c[c]ccc2c1 + [H] (hydrogen atom),473
C-H,O=[N+]([O-])c1ccc2cc[c]cc2c1 + [H] (hydrogen atom),474
C-H,O=[N+]([O-])c1ccc2[c]cccc2c1 + [H] (hydrogen atom),475
C-H,O=[N+]([O-])c1ccc2ccc[c]c2c1 + [H] (hydrogen atom),476
C-H,O=[N+]([O-])c1c[c]c2ccccc2c1 + [H] (hydrogen atom),476
C-H,O=[N+]([O-])c1[c]cc2ccccc2c1 + [H] (hydrogen atom),484
C-H,O=[N+]([O-])c1[c]c2ccccc2cc1 + [H] (hydrogen atom),485

**O=[N+]([O-])c1cccc2ccc(Br)cc12**

bond,radicals formed,bond dissociation enthalpy (kJ/mol)
C-N,O=[N+][O-] + Brc1ccc2ccc[c]c2c1,292
C-Br,O=[N+]([O-])c1cccc2cc[c]cc12 + [Br] (bromine atom),342
C-H,O=[N+]([O-])c1cccc2ccc(Br)[c]c12 + [H] (hydrogen atom),474
C-H,O=[N+]([O-])c1cccc2[c]cc(Br)cc12 + [H] (hydrogen atom),475
C-H,O=[N+]([O-])c1cc[c]c2ccc(Br)cc12 + [H] (hydrogen atom),476
C-H,O=[N+]([O-])c1c[c]cc2ccc(Br)cc12 + [H] (hydrogen atom),477
C-H,O=[N+]([O-])c1cccc2c[c]c(Br)cc12 + [H] (hydrogen atom),479
C-H,O=[N+]([O-])c1[c]ccc2ccc(Br)cc12 + [H] (hydrogen atom),482

**O=[N+]([O-])c1cccc2ccc(C(F)(F)F)cc12**

bond,radicals formed,bond dissociation enthalpy (kJ/mol)
C-N,O=[N+][O-] + FC(F)(F)c1ccc2ccc[c]c2c1,290
C-C,O=[N+]([O-])c1cccc2cc[c]cc12 + F[C](F)F,460
C-H,O=[N+]([O-])c1cccc2ccc(C(F)(F)F)[c]c12 + [H] (hydrogen atom),476
C-H,O=[N+]([O-])c1cc[c]c2ccc(C(F)(F)F)cc12 + [H] (hydrogen atom),476
C-H,O=[N+]([O-])c1c[c]cc2ccc(C(F)(F)F)cc12 + [H] (hydrogen atom),477
C-H,O=[N+]([O-])c1cccc2[c]cc(C(F)(F)F)cc12 + [H] (hydrogen atom),477
C-H,O=[N+]([O-])c1cccc2c[c]c(C(F)(F)F)cc12 + [H] (hydrogen atom),480
C-H,O=[N+]([O-])c1[c]ccc2ccc(C(F)(F)F)cc12 + [H] (hydrogen atom),483
C-F,O=[N+]([O-])c1cccc2ccc([C](F)F)cc12 + [F] (fluorine atom),490

**O=[N+]([O-])c1cccc2ccc(Cl)cc12**

bond,radicals formed,bond dissociation enthalpy (kJ/mol)
C-N,O=[N+][O-] + Clc1ccc2ccc[c]c2c1,293
C-Cl,O=[N+]([O-])c1cccc2cc[c]cc12 + [Cl] (chlorine atom),404
C-H,O=[N+]([O-])c1cccc2[c]cc(Cl)cc12 + [H] (hydrogen atom),476
C-H,O=[N+]([O-])c1cc[c]c2ccc(Cl)cc12 + [H] (hydrogen atom),476
C-H,O=[N+]([O-])c1cccc2ccc(Cl)[c]c12 + [H] (hydrogen atom),476
C-H,O=[N+]([O-])c1c[c]cc2ccc(Cl)cc12 + [H] (hydrogen atom),477
C-H,O=[N+]([O-])c1cccc2c[c]c(Cl)cc12 + [H] (hydrogen atom),481
C-H,O=[N+]([O-])c1[c]ccc2ccc(Cl)cc12 + [H] (hydrogen atom),482

**O=[N+]([O-])c1cccc2ccc(O)cc12**

bond,radicals formed,bond dissociation enthalpy (kJ/mol)
C-N,O=[N+][O-] + Oc1ccc2ccc[c]c2c1,298
O-H,[O]c1ccc2cccc([N+](=O)[O-])c2c1 + [H] (hydrogen atom),370
C-H,O=[N+]([O-])c1cccc2ccc(O)[c]c12 + [H] (hydrogen atom),471
C-O,O=[N+]([O-])c1cccc2cc[c]cc12 + [OH] (hydroxyl radical),473
C-H,O=[N+]([O-])c1cc[c]c2ccc(O)cc12 + [H] (hydrogen atom),475
C-H,O=[N+]([O-])c1cccc2[c]cc(O)cc12 + [H] (hydrogen atom),475
C-H,O=[N+]([O-])c1c[c]cc2ccc(O)cc12 + [H] (hydrogen atom),477
C-H,O=[N+]([O-])c1cccc2c[c]c(O)cc12 + [H] (hydrogen atom),480
C-H,O=[N+]([O-])c1[c]ccc2ccc(O)cc12 + [H] (hydrogen atom),481

**OCc1ccc2cccc(C(F)(F)F)c2c1**

bond,radicals formed,bond dissociation enthalpy (kJ/mol)
C-O,[OH] (hydroxyl radical) + [CH2]c1ccc2cccc(C(F)(F)F)c2c1,338
C-H,O[CH]c1ccc2cccc(C(F)(F)F)c2c1 + [H] (hydrogen atom),344
C-C,[CH2]O + FC(F)(F)c1cccc2cc[c]cc12,418
O-H,[O]Cc1ccc2cccc(C(F)(F)F)c2c1 + [H] (hydrogen atom),442
C-C,OCc1ccc2ccc[c]c2c1 + F[C](F)F,460
C-H,OCc1[c]c2c(C(F)(F)F)cccc2cc1 + [H] (hydrogen atom),473
C-H,OCc1c[c]c2cccc(C(F)(F)F)c2c1 + [H] (hydrogen atom),474
C-H,OCc1ccc2[c]ccc(C(F)(F)F)c2c1 + [H] (hydrogen atom),474
C-H,OCc1ccc2c[c]cc(C(F)(F)F)c2c1 + [H] (hydrogen atom),475
C-H,OCc1[c]cc2cccc(C(F)(F)F)c2c1 + [H] (hydrogen atom),476
C-H,OCc1ccc2cc[c]c(C(F)(F)F)c2c1 + [H] (hydrogen atom),477
C-F,OCc1ccc2cccc([C](F)F)c2c1 + [F] (fluorine atom),500